A relaxed molecule: calculated positions (Å); atoms in the order of the SMILES, hydrogens last

atom  x (Å)   y (Å)   z (Å)
Cl1   -3.488  -0.329  -0.300
C2    -2.511  -1.100  -1.599
C3    -1.632  -0.385  -2.537
C4    -0.483  -0.010  -1.657
C5    -0.501  1.072   -0.589
C6    0.449   0.736   0.528
C7    1.696   1.348   0.629
C8    2.579   1.004   1.648
C9    2.223   0.036   2.579
C10   0.979   -0.581  2.488
C11   0.100   -0.234  1.471
C12   -1.071  -1.375  -1.510
H13   -3.124  -1.884  -2.022
H14   -1.637  -0.484  -3.610
H15   0.472   -0.034  -2.178
H16   -0.203  2.011   -1.057
H17   -1.506  1.205   -0.200
H18   1.975   2.108   -0.091
H19   3.542   1.492   1.714
H20   2.906   -0.231  3.373
H21   0.693   -1.332  3.213
H22   -0.869  -0.712  1.402
H23   -0.589  -2.320  -1.698

Bonds of each atom but hydrogen, with their lengths:
Cl1: C2 1.799
C2: Cl1 1.799, C3 1.471, C12 1.469, H13 1.081
C3: C2 1.471, C4 1.495, C12 1.533, H14 1.078
C4: C3 1.495, C5 1.520, C12 1.494, H15 1.088
C5: C4 1.520, C6 1.504, H16 1.091, H17 1.086
C6: C5 1.504, C7 1.393, C11 1.397
C7: C6 1.393, C8 1.392, H18 1.083
C8: C7 1.392, C9 1.389, H19 1.082
C9: C8 1.389, C10 1.392, H20 1.081
C10: C9 1.392, C11 1.388, H21 1.082
C11: C6 1.397, C10 1.388, H22 1.083
C12: C2 1.469, C3 1.533, C4 1.494, H23 1.077

Aromatic bonds: C6:C7, C6:C11, C7:C8, C8:C9, C9:C10, C10:C11

C4 [C@@H]: H15, C5, C12 clockwise seen from C3

SMILES: Cl[C@H]1[C@H]2[C@@H](Cc3ccccc3)[C@@H]12